Conformers (calculated, isolated molecules, atoms numbered as in the SMILES, hydrogens last, ±0.1 kcal/mol):

**C#C/C=C(/O)C[SiH3]**

conformer: shape | relative energy (kcal/mol)
- 1: C3-C4-O5-H10 0°; C3-C4-C6-Si7 -97° | 0.00
- 2: C3-C4-O5-H10 178°; C3-C4-C6-Si7 -102° | 1.32

**C#C/C=C(\O)C[SiH3]**

- 1: C3-C4-O5-H10 1°; C3-C4-C6-Si7 108° | 0.00
- 2: C3-C4-O5-H10 176°; C3-C4-C6-Si7 -111° | 5.42

**COc1[nH]cc(NCc2nc(C)c(O)cc2S)c1NC(C)=O**

- 1: C1-O2-C3-N4 -106°; C5-C6-N7-C8 6°; C6-N7-C8-C9 -177°; N7-C8-C9-N10 -116°; C11-C13-O14-H34 0°; hydrogen bond N7-H···O22 2.05 Å | 0.00
- 2: C1-O2-C3-N4 -137°; C5-C6-N7-C8 -72°; C6-N7-C8-C9 -60°; N7-C8-C9-N10 113°; C11-C13-O14-H34 -180° | 0.39
- 3: C1-O2-C3-N4 -81°; C5-C6-N7-C8 -8°; C6-N7-C8-C9 72°; N7-C8-C9-N10 -123°; C11-C13-O14-H34 -1°; hydrogen bond N7-H···O22 1.97 Å | 0.62
- 4: C1-O2-C3-N4 3°; C5-C6-N7-C8 -8°; C6-N7-C8-C9 177°; N7-C8-C9-N10 117°; C11-C13-O14-H34 180°; hydrogen bond N7-H···O22 2.01 Å | 2.02
- 5: C1-O2-C3-N4 5°; C5-C6-N7-C8 13°; C6-N7-C8-C9 60°; N7-C8-C9-N10 -114°; C11-C13-O14-H34 0°; hydrogen bond N7-H···O22 2.08 Å | 2.04